## Calculated reaction thermochemistry (gas phase, 298.15 K, from a machine-learned potential, ±0.03 eV)

reaction: type, reaction enthalpy (eV), ΔG (eV)
C=C=CCc1cccs1 + methane (C) → allene (C=C=C) + 2-ethylthiophene (CCc1cccs1): exchange of groups with methane, 0.161, 0.114
C=C=CCc1cccs1 + hydrogen chloride (Cl) → CC(Cl)=CCc1cccs1: addition of hydrogen chloride to the C=C bond, -1.257, -0.778
C=C=CCc1cccs1 + chlorine (ClCl) → C=C=CC(Cl)c1cccs1 + hydrogen chloride (Cl): chlorination of a saturated carbon, -1.214, -1.188
C=C=CCc1cccs1 + nitric acid (O[N+](=O)[O-]) → C=C=CCc1cc([N+](=O)[O-])cs1 + water (O): nitration of the aromatic ring with nitric acid, -1.281, -1.215
C=C=CCc1cccs1 + water (O) → CC(O)=CCc1cccs1: addition of water to the C=C bond, -1.221, -0.720
C=C=CCc1cccs1 + bromine (BrBr) → C=C(Br)C(Br)Cc1cccs1: addition of bromine to the C=C bond, -1.717, -1.194
C=C=CCc1cccs1 + hydrogen bromide (Br) → BrCC=CCc1cccs1: addition of hydrogen bromide to the C=C bond, -1.198, -0.718
C=C=CCc1cccs1 + hydrogen ([H][H]) → CC=CCc1cccs1: hydrogenation of the C=C bond, -1.805, -1.431